Molecules relaxed and distorted, calculated positions (Å). Atoms in the order of the SMILES, hydrogens last

COC[C@H](C#N)CS

4.383 eV higher:
C1: at (-0.224, 0.259, -2.594)
O2: at (-0.044, 0.755, -1.387)
C3: at (0.500, -0.452, -0.594)
C4: at (0.652, 0.240, 0.900)
C5: at (1.112, -0.863, 1.722)
N6: at (1.499, -1.696, 2.517)
C7: at (-0.800, 0.685, 1.468)
S8: at (-2.013, -0.507, 1.592)
H9: at (-0.667, -0.470, -2.752)
H10: at (0.808, -0.012, -3.106)
H11: at (-0.374, 1.219, -3.269)
H12: at (1.373, -0.658, -0.818)
H13: at (-0.255, -1.244, -0.516)
H14: at (1.280, 0.985, 0.897)
H15: at (-1.153, 1.473, 0.629)
H16: at (-0.634, 1.170, 2.408)
H17: at (-1.500, -1.252, 2.418)

Relaxed:
C1: at (-0.108, 0.317, -2.651)
O2: at (0.065, 0.730, -1.312)
C3: at (0.517, -0.325, -0.501)
C4: at (0.609, 0.217, 0.919)
C5: at (1.154, -0.812, 1.807)
N6: at (1.548, -1.636, 2.516)
C7: at (-0.735, 0.731, 1.450)
S8: at (-2.040, -0.517, 1.547)
H9: at (-0.856, -0.477, -2.721)
H10: at (0.834, -0.046, -3.073)
H11: at (-0.445, 1.181, -3.214)
H12: at (1.502, -0.675, -0.831)
H13: at (-0.181, -1.168, -0.533)
H14: at (1.308, 1.058, 0.912)
H15: at (-1.105, 1.484, 0.758)
H16: at (-0.599, 1.194, 2.424)
H17: at (-1.468, -1.258, 2.503)

C=C(C)C(=C)/C=C/CO

0.369 eV higher:
C1: at (1.672, -1.235, -1.005)
C2: at (0.551, -0.784, -1.492)
C3: at (0.110, -1.047, -2.916)
C4: at (-0.403, 0.043, -0.670)
C5: at (-1.628, 0.366, -1.086)
C6: at (0.095, 0.473, 0.681)
C7: at (-0.589, 0.408, 1.750)
C8: at (-0.181, 0.880, 3.101)
O9: at (1.049, 1.596, 3.095)
H10: at (2.324, -1.832, -1.636)
H11: at (2.045, -1.075, -0.017)
H12: at (-0.102, -0.129, -3.477)
H13: at (0.881, -1.605, -3.423)
H14: at (-0.807, -1.650, -2.920)
H15: at (-2.236, 0.934, -0.450)
H16: at (-2.019, 0.060, -2.016)
H17: at (1.067, 0.856, 0.686)
H18: at (-1.605, -0.069, 1.773)
H19: at (-0.012, 0.054, 3.812)
H20: at (-0.991, 1.513, 3.576)
H21: at (0.929, 2.380, 2.537)

Relaxed:
C1: at (1.677, -1.232, -1.019)
C2: at (0.512, -0.771, -1.498)
C3: at (0.096, -1.070, -2.910)
C4: at (-0.400, 0.024, -0.653)
C5: at (-1.634, 0.359, -1.068)
C6: at (0.086, 0.471, 0.666)
C7: at (-0.629, 0.382, 1.790)
C8: at (-0.174, 0.877, 3.128)
O9: at (1.050, 1.582, 3.102)
H10: at (2.340, -1.814, -1.644)
H11: at (1.986, -1.054, 0.001)
H12: at (-0.101, -0.151, -3.463)
H13: at (0.874, -1.626, -3.426)
H14: at (-0.818, -1.665, -2.932)
H15: at (-2.272, 0.976, -0.452)
H16: at (-2.024, 0.034, -2.021)
H17: at (1.089, 0.879, 0.716)
H18: at (-1.611, -0.081, 1.765)
H19: at (-0.016, 0.034, 3.802)
H20: at (-0.967, 1.490, 3.572)
H21: at (0.934, 2.353, 2.543)